# Tautomers (calculated, isolated molecules, 298.15 K, from a machine-learned potential, ±1.4 kJ/mol)

tautomer A: tautomer B | ΔH (A to B) (kJ/mol) | ΔG (A to B) (kJ/mol) | B at equilibrium (%)
Nc1cnc(O)[nH]1: Nc1c[nH]c(O)n1 | -8.7 | -7.0 | 94
Nc1cnc(O)[nH]1: Nc1c[nH]c(=O)[nH]1 | -36.1 | -35.4 | >99
CC(C)CC(=O)F: CC(C)C=C(O)F | 102.3 | 98.9 | <1
N#CC1(N)CC1[N+](=O)[O-]: N#CC1(N)CC1=[N+]([O-])O | 116.1 | 112.8 | <1
O=C(CCO)OCS: OCC=C(O)OCS | 110.4 | 108.8 | <1
CNc1nnsn1: CN=c1nns[nH]1 | 116.3 | 115.8 | <1
O=CCOC(=O)CCl: O=CCOC(O)=CCl | 95.3 | 96.3 | <1
O=CCOC(=O)CCl: OC=COC(O)=CCl | 123.5 | 122.9 | <1
O=CCOC(=O)CCl: O=C(CCl)OC=CO | 26.9 | 25.9 | <1
CS(=O)(=O)CC(=O)OO: CS(=O)(=O)C=C(O)OO | 68.5 | 69.0 | <1
[N-]=[N+]=NC=CO: [N-]=[N+]=NCC=O | -11.1 | -10.9 | 99
CC(O)CCC=O: CC(O)CC=CO | 29.0 | 33.1 | <1
C=C=CCC(C)=O: C=C=CCC(=C)O | 48.7 | 52.3 | <1
C=C=CCC(C)=O: C=CC=CC(=C)O | -28.0 | -21.9 | >99
C=C=CCC(C)=O: C=CC=CC(C)=O | -69.6 | -65.9 | >99
C=C=CCC(C)=O: C=C=CC=C(C)O | 27.3 | 29.5 | <1